Calculated positions (Å) and forces (kJ/mol/Å, ±0.9), distorted molecules. Atoms in the order of the SMILES, hydrogens last

N#CCc1cc(CC(=O)O)n[nH]1:

Energy above the relaxed shape: 37.6 kJ/mol

atom,x (Å),y (Å),z (Å),Fx (kJ/mol/Å),Fy (kJ/mol/Å),Fz (kJ/mol/Å)
N1,4.641,1.114,0.296,104.8,64.1,76.3
C2,3.826,0.584,-0.306,-160.0,-93.1,-108.4
C3,2.702,-0.055,-1.037,42.5,35.6,10.0
C4,1.432,0.007,-0.256,108.9,80.1,182.7
C5,0.205,-0.502,-0.442,-208.9,-147.8,-338.4
C6,-0.617,-0.097,0.603,118.0,69.1,156.6
C7,-2.027,-0.382,0.927,-110.3,-98.1,-47.8
C8,-3.000,-0.141,-0.249,287.1,-23.7,103.2
O9,-2.672,-0.065,-1.396,-15.0,3.5,-79.7
O10,-4.211,-0.043,0.199,-249.8,27.9,-49.1
N11,0.140,0.613,1.493,-173.4,-84.7,-27.1
N12,1.343,0.617,0.976,160.5,67.6,-50.3
H13,2.960,-1.079,-1.262,15.4,-30.4,6.9
H14,2.601,0.439,-2.002,-4.8,14.9,3.0
H15,-0.150,-0.983,-1.402,48.9,46.2,144.4
H16,-2.221,-1.468,1.213,42.0,120.4,-20.3
H17,-2.355,0.239,1.756,7.6,-8.1,10.1
H18,-4.761,0.088,-0.606,13.7,-8.9,70.3
H19,2.065,1.142,1.469,-27.4,-34.7,-42.2

C#CC[C@@H]1CCC=C1COC:

Energy above the relaxed shape: 692.3 kJ/mol

atom,x (Å),y (Å),z (Å),Fx (kJ/mol/Å),Fy (kJ/mol/Å),Fz (kJ/mol/Å)
C1,-0.473,3.424,-0.399,-64.5,-203.3,114.4
C2,-0.648,2.425,0.316,-73.1,184.8,-11.6
C3,-1.005,1.322,1.319,1021.3,261.7,-481.3
C4,0.183,0.140,0.892,320.9,1113.2,-573.1
C5,1.715,0.745,0.935,-284.7,-232.3,725.3
C6,2.469,-0.096,0.040,43.4,-375.4,-12.4
C7,1.410,-0.489,-0.933,1062.1,-145.1,-347.7
C8,0.357,-0.199,-0.514,-1808.5,14.8,396.8
C9,-1.157,-0.663,-1.174,216.5,672.5,-241.8
O10,-2.068,-1.321,-0.435,32.8,-167.8,-72.2
C11,-1.654,-2.662,-0.512,-87.4,-66.6,634.9
H12,-0.513,4.239,-1.104,28.5,-40.9,37.9
H13,-0.673,1.591,2.216,3.3,89.2,382.0
H14,-1.769,0.909,1.008,-780.5,-360.4,-157.3
H15,-0.135,-0.541,1.407,-209.5,-761.9,572.9
H16,1.848,1.801,0.917,-34.2,59.5,-51.1
H17,1.756,0.412,2.065,146.2,101.4,-151.9
H18,3.202,0.478,-0.373,245.7,92.0,-125.8
H19,2.860,-1.126,0.451,-26.1,213.5,-29.0
H20,1.413,-0.909,-1.853,123.1,-138.6,-269.6
H21,-0.921,-0.931,-2.220,-36.7,-126.3,40.5
H22,-1.698,0.359,-1.447,120.0,-140.9,86.1
H23,-1.272,-3.068,-1.359,-2.9,-72.9,-318.0
H24,-2.405,-3.240,0.097,37.9,11.4,-140.7
H25,-0.782,-2.774,0.164,6.3,18.2,-7.2